**Reaction enthalpies from bond strengths (calculated, isolated molecules, 298.15 K, bond dissociation enthalpies in kcal/mol, ±0.4 kcal/mol)**

CSSC[SiH3] + hydrogen ([H][H]) → methanethiol (CS) + [SiH3]CS; broken S-S in CSSC[SiH3] 62.1, H-H in hydrogen ([H][H]) 104.1; formed S-H in methanethiol (CS) 86.1, S-H in [SiH3]CS 84.6; ΔH 166.2 - 170.7 = -4.5 kcal/mol